Isomers, calculated (gas phase, 298.15 K, from a machine-learned potential, ±1.1 kJ/mol)

**C16H21N3O2**

isomer: relative enthalpy (kJ/mol)
CC(C)(C)ON[C@H]1C[C@H]2[C@@H](O1)c1ncccc1C[C@H]2C#N: 0
CC(C)(C)ON[C@H]1C[C@H]2[C@@H](C#N)Cc3cccnc3[C@H]2O1: 4
CC(C)(C)ON[C@H]1C[C@H]2[C@@H](C#N)Cc3cccnc3[C@@H]2O1: 21
CC(C)(C)ON[C@H]1C[C@@H]2[C@@H](C#N)Cc3cccnc3[C@H]2O1: 22

**C15H22N4O3**

COC(=O)/C=C/c1nnnn1CC[C@]12CCCC[C@H]1OCC2: 0
COC(=O)/C=C/c1nnnn1CC[C@]12CCCC[C@@H]1OCC2: 14
COC(=O)/C=C\c1nnnn1CC[C@]12CCCC[C@H]1OCC2: 18
COC(=O)/C=C\c1nnnn1CC[C@]12CCCC[C@@H]1OCC2: 31

**C10H16O**

C=C[C@H](OC/C=C/C)C(=C)C: 0
C=C[C@H](OC/C=C\C)C(=C)C: 6

**C11H15ClN4O5S**

N[C@]12SC[C@H](/C=N\O)[C@@]1(Cl)N[C@](CO)(C(=O)C=O)[C@@H]2/C=N/O: 0
N[C@]12SC[C@H](/C=N\O)[C@@]1(Cl)N[C@@](CO)(C(=O)C=O)[C@H]2/C=N/O: 0
N[C@]12SC[C@H](/C=N/O)[C@]1(Cl)N[C@@](CO)(C(=O)C=O)[C@@H]2/C=N\O: 52
N[C@]12SC[C@H](/C=N\O)[C@]1(Cl)N[C@@](CO)(C(=O)C=O)[C@@H]2/C=N/O: 53

**C13H18F3N5OS**

CS[C@]12[C@H]3N(C(N)=O)C[C@@H](C)[C@@]3(CN)C[C@@]1(C(F)(F)F)N2C#N: 0
CS[C@]12[C@H]3N(C(N)=O)C[C@@H](C)[C@]3(CN)C[C@@]1(C(F)(F)F)N2C#N: 102

**C8H13NO3**

CC(=O)[C@H](O)/C=C\C(=O)N(C)C: 0
CC(=O)[C@H](O)/C=C/C(=O)N(C)C: 1

**C4H9NO2Si**

CC(=O)O[C@H]1C[N@]1[SiH3]: 0
CC(=O)O[C@H]1C[N@@]1[SiH3]: 0

**C8H16BrN**

CN(/C=C/Br)CC(C)(C)C: 0
CN(/C=C\Br)CC(C)(C)C: 9